**Bond dissociation enthalpies, computed (isolated molecules, 298.15 K, ±2 kJ/mol)**

Cc1ccc(Cl)s1:

bond,radicals formed,bond dissociation enthalpy (kJ/mol)
C-C,methyl radical ([CH3]) + Clc1cc[c]s1,453.8
C-Cl,Cc1cc[c]s1 + chlorine atom ([Cl]),409.6
C-H,[CH2]c1ccc(Cl)s1 + hydrogen atom ([H]),361.8
C-H,Cc1[c]cc(Cl)s1 + hydrogen atom ([H]),482.2
C-H,Cc1c[c]c(Cl)s1 + hydrogen atom ([H]),489.1

Cc1ccc(N)s1:

bond,radicals formed,bond dissociation enthalpy (kJ/mol)
C-C,methyl radical ([CH3]) + Nc1cc[c]s1,451.7
C-N,Cc1cc[c]s1 + amino radical ([NH2]),436.6
C-H,[CH2]c1ccc(N)s1 + hydrogen atom ([H]),355.8
C-H,Cc1[c]cc(N)s1 + hydrogen atom ([H]),480.3
C-H,Cc1c[c]c(N)s1 + hydrogen atom ([H]),484.4
N-H,Cc1ccc([NH])s1 + hydrogen atom ([H]),332.4

Cc1ccc(O)s1:

bond,radicals formed,bond dissociation enthalpy (kJ/mol)
C-C,methyl radical ([CH3]) + Oc1cc[c]s1,453.4
C-O,Cc1cc[c]s1 + hydroxyl radical ([OH]),461.5
C-H,[CH2]c1ccc(O)s1 + hydrogen atom ([H]),359.5
C-H,Cc1[c]cc(O)s1 + hydrogen atom ([H]),480.9
C-H,Cc1c[c]c(O)s1 + hydrogen atom ([H]),486.2
O-H,Cc1ccc([O])s1 + hydrogen atom ([H]),287.8

Cc1ccc(S(C)(=O)=O)s1:

bond,radicals formed,bond dissociation enthalpy (kJ/mol)
C-C,methyl radical ([CH3]) + CS(=O)(=O)c1cc[c]s1,454.8
C-S,Cc1cc[c]s1 + C[S](=O)=O,362.9
C-S,Cc1ccc([S](=O)=O)s1 + methyl radical ([CH3]),302.9
C-H,[CH2]c1ccc(S(C)(=O)=O)s1 + hydrogen atom ([H]),365.3
C-H,Cc1[c]cc(S(C)(=O)=O)s1 + hydrogen atom ([H]),484.5
C-H,Cc1c[c]c(S(C)(=O)=O)s1 + hydrogen atom ([H]),490.2
C-H,[CH2]S(=O)(=O)c1ccc(C)s1 + hydrogen atom ([H]),434.5

2-chlorothiophene (Clc1cccs1):

bond,radicals formed,bond dissociation enthalpy (kJ/mol)
C-Cl,chlorine atom ([Cl]) + [c]1cccs1,409.4
C-H,Clc1[c]ccs1 + hydrogen atom ([H]),490.0
C-H,Clc1c[c]cs1 + hydrogen atom ([H]),482.9
C-H,Clc1cc[c]s1 + hydrogen atom ([H]),492.6

FC(F)(F)Oc1ccc(Oc2ccccc2)s1:

bond,radicals formed,bond dissociation enthalpy (kJ/mol)
C-F,fluorine atom ([F]) + F[C](F)Oc1ccc(Oc2ccccc2)s1,537.1
C-O,F[C](F)F + [O]c1ccc(Oc2ccccc2)s1,256.9
C-O,[O]C(F)(F)F + [c]1ccc(Oc2ccccc2)s1,458.3
C-O,FC(F)(F)Oc1cc[c]s1 + phenoxy radical ([O]c1ccccc1),341.4
C-O,[O]c1ccc(OC(F)(F)F)s1 + phenyl radical ([c]1ccccc1),270.9
C-H,FC(F)(F)Oc1[c]cc(Oc2ccccc2)s1 + hydrogen atom ([H]),491.9
C-H,FC(F)(F)Oc1c[c]c(Oc2ccccc2)s1 + hydrogen atom ([H]),491.4
C-H,FC(F)(F)Oc1ccc(Oc2[c]cccc2)s1 + hydrogen atom ([H]),476.6
C-H,FC(F)(F)Oc1ccc(Oc2c[c]ccc2)s1 + hydrogen atom ([H]),471.9
C-H,FC(F)(F)Oc1ccc(Oc2cc[c]cc2)s1 + hydrogen atom ([H]),475.9

FC(F)(F)c1ccc(Br)s1:

bond,radicals formed,bond dissociation enthalpy (kJ/mol)
C-F,fluorine atom ([F]) + F[C](F)c1ccc(Br)s1,488.2
C-C,F[C](F)F + Brc1cc[c]s1,471.6
C-Br,FC(F)(F)c1cc[c]s1 + bromine atom ([Br]),348.8
C-H,FC(F)(F)c1[c]cc(Br)s1 + hydrogen atom ([H]),489.0
C-H,FC(F)(F)c1c[c]c(Br)s1 + hydrogen atom ([H]),491.9

FC(F)(F)c1ccc(C2CC2)s1:

bond,radicals formed,bond dissociation enthalpy (kJ/mol)
C-F,fluorine atom ([F]) + F[C](F)c1ccc(C2CC2)s1,490.8
C-C,F[C](F)F + [c]1ccc(C2CC2)s1,474.9
C-C,FC(F)(F)c1cc[c]s1 + [CH]1CC1,493.5
C-H,FC(F)(F)c1[c]cc(C2CC2)s1 + hydrogen atom ([H]),488.2
C-H,FC(F)(F)c1c[c]c(C2CC2)s1 + hydrogen atom ([H]),485.1
C-H,FC(F)(F)c1ccc([C]2CC2)s1 + hydrogen atom ([H]),396.9
C-H,FC(F)(F)c1ccc(C2[CH]C2)s1 + hydrogen atom ([H]),454.3